## Reaction enthalpies from bond strengths, calculated (isolated molecules, 298.15 K, bond dissociation enthalpies in kcal/mol, ±0.6 kcal/mol)

C=Cc1nc2ccc(C(C)(C)C)cc2[nH]1 + ClCl -> Cl + C=Cc1nc2ccc(C(C)(C)CCl)cc2[nH]1: ΔH -28.6 kcal/mol
  broken: H-C in C=Cc1nc2ccc(C(C)(C)C)cc2[nH]1 102.3, Cl-Cl in ClCl 57.8
  formed: H-Cl in Cl 103.0, C-Cl in C=Cc1nc2ccc(C(C)(C)CCl)cc2[nH]1 85.7